## Bond dissociation enthalpies of OC1CC2SCNC2O1 (computed, isolated molecules, 298.15 K, ±0.5 kcal/mol)

| bond | radicals formed | bond dissociation enthalpy (kcal/mol) |
| --- | --- | --- |
| C-O | [OH] + [CH]1CC2SCNC2O1 | 99.5 |
| O-H | [O]C1CC2SCNC2O1 + [H] | 105.4 |
| C-H | O[C]1CC2SCNC2O1 + [H] | 96.6 |
| C-H | OC1[CH]C2SCNC2O1 + [H] | 99.7 |
| C-H | OC1C[C]2SCNC2O1 + [H] | 95.9 |
| C-H | OC1CC2S[CH]NC2O1 + [H] | 91.6 |
| N-H | OC1CC2SC[N]C2O1 + [H] | 99.1 |
| C-H | OC1CC2SCN[C]2O1 + [H] | 96.8 |